Geometry of NC[C@H](O[C@@H]1[C@H]2CCCS[C@H]2OC[C@@H]1[N+](=O)[O-])c1csnn1, C12H18N4O4S2, computed (gas phase, Å, at the energy minimum):

40
NC[C@H](O[C@@H]1[C@H]2CCCS[C@H]2OC[C@@H]1[N+](=O)[O-])c1csnn1
C 1.294 0.987 1.161
H 1.377 0.679 2.200
C 1.500 -1.628 -1.932
H 0.693 2.717 0.020
C -1.182 -0.536 2.276
H 0.831 0.547 -3.503
C 0.302 -0.727 -1.874
H -0.826 -1.568 2.239
H -3.269 -1.051 2.083
N 2.431 -3.651 -2.044
H -2.518 1.485 3.619
H 0.825 -1.020 0.551
O 3.297 -0.127 0.851
O 3.110 1.842 -0.037
H -0.879 0.550 -3.108
N 2.684 0.904 0.618
S -3.156 1.804 1.334
O -0.591 2.360 1.615
H 3.215 -0.237 -1.939
H -1.421 1.891 -0.212
C -1.019 0.085 0.889
C -1.457 1.550 0.828
S 3.760 -2.625 -2.058
H -1.038 -1.637 -4.084
C 2.815 -1.237 -1.977
H -2.681 -0.998 3.742
N 1.331 -2.983 -1.970
H -0.556 -0.006 2.997
O 0.524 0.350 -0.973
H -0.554 -1.332 -1.555
H 1.295 3.098 1.645
C -2.623 -0.502 2.772
H -1.641 -0.472 0.183
H -4.160 0.945 3.265
N -0.259 -1.032 -4.307
C -0.009 -0.094 -3.230
C 0.715 2.389 1.061
C -3.130 0.923 2.913
C 0.429 -0.011 0.397
H 0.541 -1.633 -4.456

Rotational constants (GHz): 0.406, 0.156, 0.140